Relaxed molecules: calculated positions (Å); atoms in no particular order

24
C9H11NO3
C 0.80 0.27 0.21
H 0.71 2.37 0.62
H -1.94 0.46 0.39
C -1.94 1.35 1.02
H 1.44 1.42 1.93
O -0.78 1.44 3.08
C 0.76 -0.63 -2.04
H -2.70 2.59 -0.24
H 0.64 -0.48 -3.10
H 0.46 1.43 -1.56
H 1.31 -2.78 -3.37
H 1.33 -3.09 0.22
C 0.66 0.44 -1.17
C 0.66 1.42 1.17
O -3.06 1.32 1.82
C 1.14 -2.10 -0.18
O -1.86 2.52 0.23
H 1.57 -3.80 -2.08
C 1.05 -1.02 0.69
C 1.00 -1.92 -1.55
H -2.77 1.58 2.71
H 1.16 -1.18 1.75
N 1.04 -3.01 -2.42
C -0.67 1.40 1.88

Bonds of each atom but hydrogen, with their lengths:
C1: C13 1.40, C14 1.50, C19 1.40
C4: H3 1.09, O15 1.38, O17 1.41, C24 1.53
O6: C24 1.21
C7: H9 1.08, C13 1.38, C20 1.40
C13: C1 1.40, C7 1.38, H10 1.08
C14: C1 1.50, H2 1.10, H5 1.09, C24 1.51
O15: C4 1.38, H21 0.97
C16: H12 1.08, C19 1.39, C20 1.39
O17: C4 1.41, H8 0.97
C19: C1 1.40, C16 1.39, H22 1.08
C20: C7 1.40, C16 1.39, N23 1.40
N23: H11 1.01, H18 1.01, C20 1.40
C24: C4 1.53, O6 1.21, C14 1.51

Double bond: O6=C24
Aromatic bonds: C1:C13, C1:C19, C7:C13, C7:C20, C16:C19, C16:C20

SMILES: Nc1ccc(CC(=O)C(O)O)cc1

Atoms in the order of the SMILES: N23, C20, C7, C13, C1, C14, C24, O6, C4, O15, O17, C19, C16

---

19
C8H8N2O
H -3.30 -2.09 -0.91
H 2.21 1.40 0.39
C 0.30 2.37 0.36
O -0.87 -2.47 -0.49
C -1.45 -1.39 -0.49
C 1.14 1.28 0.27
H -3.19 -0.35 -0.68
H 1.30 -1.93 -0.78
H 3.31 -2.09 0.56
C -1.06 2.17 0.14
C 1.56 -1.14 -0.09
N -2.76 -1.26 -0.77
H -1.76 3.00 0.18
H 2.91 -0.51 1.42
H 0.68 3.36 0.57
C 2.65 -1.24 0.66
N -1.57 0.98 -0.14
C 0.64 0.00 0.00
C -0.75 -0.08 -0.20

Bonds of each atom but hydrogen, with their lengths:
C3: C6 1.38, C10 1.39, H15 1.08
O4: C5 1.23
C5: O4 1.23, N12 1.35, C19 1.51
C6: H2 1.08, C3 1.38, C18 1.40
C10: C3 1.39, H13 1.09, N17 1.32
C11: H8 1.08, C16 1.33, C18 1.47
N12: H1 1.00, C5 1.35, H7 1.01
C16: H9 1.08, C11 1.33, H14 1.09
N17: C10 1.32, C19 1.34
C18: C6 1.40, C11 1.47, C19 1.41
C19: C5 1.51, N17 1.34, C18 1.41

Double bonds: O4=C5, C11=C16
Aromatic bonds: C3:C6, C3:C10, C6:C18, C10:N17, N17:C19, C18:C19

SMILES: C=Cc1cccnc1C(N)=O

Atoms in the order of the SMILES: C16, C11, C18, C6, C3, C10, N17, C19, C5, N12, O4